**Proton affinities (calculated, gas phase, 298.15 K, from a machine-learned potential, ±0.6 kcal/mol)**

**O=[N+]([O-])C1COO1**

ion formed	atom	proton affinity (kcal/mol)
O=[N+]([O-])C1C[OH+]O1	O	158.3
O=[N+]([O-])C1CO[OH+]1	O	156.2

**COc1c[nH]c2cc(CN)ccc12**

ion formed	atom	proton affinity (kcal/mol)
COc1c[nH]c2cc(C[NH3+])ccc12	N	226.4
C[OH+]c1c[nH]c2cc(CN)ccc12	O	193.6

**Nc1ccc(C2NC2c2cccs2)cc1**

ion formed	atom	proton affinity (kcal/mol)
Nc1ccc(C2[NH2+]C2c2cccs2)cc1	N	229.7
[NH3+]c1ccc(C2NC2c2cccs2)cc1	N	214.6